## Proton affinities (computed, isolated molecules, 298.15 K, ±0.5 kcal/mol)

### CC#CCC(=O)[SiH3]

ion formed	atom	proton affinity (kcal/mol)
CC#CCC(=[OH+])[SiH3]	O	201.2

### CC(=O)B(O)O

ion formed	atom	proton affinity (kcal/mol)
CC(=[OH+])B(O)O	O	196.8

### CC(=O)Br

ion formed	atom	proton affinity (kcal/mol)
CC(=[OH+])Br	O	176.8

### CC(=O)C(=O)CC(F)(F)F

ion formed	atom	proton affinity (kcal/mol)
CC(=[OH+])C(=O)CC(F)(F)F	O	181.8
CC(=O)C(=[OH+])CC(F)(F)F	O	176.1

### CC(=O)C(=O)CC1CC1

ion formed	atom	proton affinity (kcal/mol)
CC(=O)C(=[OH+])CC1CC1	O	193.5
CC(=[OH+])C(=O)CC1CC1	O	191.7

### CC(=O)C(=O)CCC(=O)O

ion formed	atom	proton affinity (kcal/mol)
CC(=[OH+])C(=O)CCC(=O)O	O	202.2
CC(=O)C(=O)CCC(O)=[OH+]	O	201.9

### CC(=O)C(=O)CCN

ion formed	atom	proton affinity (kcal/mol)
CC(=O)C(=O)CC[NH3+]	N	221.3

### CC(=O)C(=O)COc1ccccc1

ion formed	atom	proton affinity (kcal/mol)
CC(=O)C(=O)C[OH+]c1ccccc1	O	196.9
CC(=[OH+])C(=O)COc1ccccc1	O	196.3
CC(=O)C(=[OH+])COc1ccccc1	O	191.7

### CC(=O)C(=O)Cc1ccc(N)cc1

ion formed	atom	proton affinity (kcal/mol)
CC(=O)C(=O)Cc1ccc([NH3+])cc1	N	210.4
CC(=O)C(=[OH+])Cc1ccc(N)cc1	O	204.5
CC(=[OH+])C(=O)Cc1ccc(N)cc1	O	200.2

### CC(=O)C(=O)Cc1ccccc1

ion formed	atom	proton affinity (kcal/mol)
CC(=O)C(=[OH+])Cc1ccccc1	O	195.5
CC(=[OH+])C(=O)Cc1ccccc1	O	194.6

### CC(=O)C(=O)O (pyruvic acid)

ion formed	atom	proton affinity (kcal/mol)
CC(=O)C(O)=[OH+]	O	183.4
CC(=[OH+])C(=O)O	O	183.3
CC(=O)C(=O)[OH2+]	O	165.8

### CC(=O)C(C)=O

ion formed	atom	proton affinity (kcal/mol)
CC(=O)C(C)=[OH+]	O	188.5